## Calculated bond lengths and angles (isolated molecules, atoms numbered as in the SMILES, hydrogens last)

### C#C[C@]1(F)CCNC1

bond: length (Å)
C1#C2: 1.205
C2-C3: 1.457
C3-F4: 1.403
C3-C5: 1.530
C5-C6: 1.550
C6-N7: 1.470
N7-C8: 1.455
C8-C3: 1.530

angle: value (degrees)
C1-C2-C3: 178.0
C2-C3-F4: 108.5
C2-C3-C5: 115.5
C2-C3-C8: 114.9
F4-C3-C5: 107.7
F4-C3-C8: 106.6
C5-C3-C8: 103.2
C3-C5-C6: 104.0
C5-C6-N7: 107.5
C6-N7-C8: 104.3
N7-C8-C3: 104.8

### CC#C[C@H]1COC(=O)[C@H]1P(C)C

bond: length (Å)
C1-C2: 1.459
C2#C3: 1.206
C3-C4: 1.457
C4-C5: 1.531
C5-O6: 1.433
O6-C7: 1.357
C7=O8: 1.196
C7-C9: 1.516
C9-P10: 1.874
P10-C11: 1.834
P10-C12: 1.836
C9-C4: 1.539

angle: value (degrees)
C1-C2-C3: 178.8
C2-C3-C4: 177.9
C3-C4-C5: 112.6
C3-C4-C9: 117.7
C5-C4-C9: 100.7
C4-C5-O6: 104.8
C5-O6-C7: 110.1
O6-C7-O8: 122.1
O6-C7-C9: 109.8
O8-C7-C9: 128.0
C7-C9-P10: 109.7
C7-C9-C4: 101.4
P10-C9-C4: 113.2
C9-P10-C11: 99.3

### C/C=C/COS(=O)(=O)O

bond: length (Å)
C1-C2: 1.494
C2=C3: 1.336
C3-C4: 1.492
C4-O5: 1.457
O5-S6: 1.571
S6=O7: 1.405
S6=O8: 1.421
S6-O9: 1.575

angle: value (degrees)
C1-C2-C3: 124.5
C2-C3-C4: 122.7
C3-C4-O5: 112.2
C4-O5-S6: 117.0
O5-S6-O7: 106.5
O5-S6-O8: 108.7
O5-S6-O9: 102.8
O7-S6-O8: 122.9
O7-S6-O9: 105.9
O8-S6-O9: 108.4

### CCC(=O)c1ccc(C(N)=O)c2ccnc(C(F)(F)F)c12

bond: length (Å)
C1-C2: 1.518
C2-C3: 1.510
C3=O4: 1.210
C3-C5: 1.504
C5:C6: 1.372
C6:C7: 1.408
C7:C8: 1.370
C8-C9: 1.500
C9-N10: 1.363
C9=O11: 1.216
C8:C12: 1.430
C12:C13: 1.413
C13:C14: 1.367
C14:N15: 1.349
N15:C16: 1.310
C16-C17: 1.526
C17-F18: 1.330
C17-F19: 1.327
C17-F20: 1.347
C16:C21: 1.431
C21:C5: 1.433
C21:C12: 1.423

angle: value (degrees)
C1-C2-C3: 112.2
C2-C3-O4: 122.7
C2-C3-C5: 118.5
O4-C3-C5: 118.7
C3-C5-C6: 117.3
C3-C5-C21: 122.3
C6-C5-C21: 119.5
C5-C6-C7: 121.3
C6-C7-C8: 120.5
C7-C8-C9: 119.3
C7-C8-C12: 119.8
C9-C8-C12: 120.9
C8-C9-N10: 114.5
C8-C9-O11: 123.0

### C[C@H](CO)CCS(C)(=O)=O

bond: length (Å)
C1-C2: 1.523
C2-C3: 1.528
C3-O4: 1.414
C2-C5: 1.529
C5-C6: 1.533
C6-S7: 1.773
S7-C8: 1.766
S7=O9: 1.441
S7=O10: 1.432

angle: value (degrees)
C1-C2-C3: 110.4
C1-C2-C5: 109.9
C3-C2-C5: 111.9
C2-C3-O4: 112.4
C2-C5-C6: 113.9
C5-C6-S7: 114.7
C6-S7-C8: 104.3
C6-S7-O9: 108.6
C6-S7-O10: 108.1
C8-S7-O9: 107.4
C8-S7-O10: 108.2
O9-S7-O10: 119.3

### C=CC(=O)OC[Si](C)(C)C

bond: length (Å)
C1=C2: 1.332
C2-C3: 1.482
C3=O4: 1.207
C3-O5: 1.341
O5-C6: 1.450
C6-Si7: 1.893
Si7-C8: 1.866
Si7-C9: 1.862
Si7-C10: 1.867

angle: value (degrees)
C1-C2-C3: 120.3
C2-C3-O4: 125.2
C2-C3-O5: 110.4
O4-C3-O5: 124.4
C3-O5-C6: 115.8
O5-C6-Si7: 111.0
C6-Si7-C8: 108.2
C6-Si7-C9: 109.5
C6-Si7-C10: 106.9
C8-Si7-C9: 110.2
C8-Si7-C10: 110.7
C9-Si7-C10: 111.2